Reaction energies, calculated (gas phase, 298.15 K, ±1 kcal/mol):

{"reaction": "C#Cc1cc2cc(Cl)cc(-c3ccccc3)c2[nH]1 + hydrogen chloride (Cl) -> C#Cc1cc2cccc(-c3ccccc3)c2[nH]1 + chlorine (ClCl)", "delta_h_kcal_per_mol": 29.3, "gibbs_energy_of_reaction_kcal_per_mol": 28.8}